Conformers, computed (isolated molecules, atoms numbered as in the SMILES, hydrogens last, ±0.4 kJ/mol)

CC(=O)C/C=N/C(=O)CC1CCC1:

conformer: shape | relative energy (kJ/mol)
- 1: C1-C2-C4-C5 179°; C2-C4-C5-N6 114°; C5-N6-C7-O8 -62°; N6-C7-C9-C10 -55°; C7-C9-C10-C11 -167° | 0.0
- 2: C1-C2-C4-C5 178°; C2-C4-C5-N6 -121°; C5-N6-C7-O8 55°; N6-C7-C9-C10 174°; C7-C9-C10-C11 -68° | 1.8
- 3: C1-C2-C4-C5 175°; C2-C4-C5-N6 -122°; C5-N6-C7-O8 55°; N6-C7-C9-C10 -177°; C7-C9-C10-C11 176° | 2.3
- 4: C1-C2-C4-C5 -77°; C2-C4-C5-N6 0°; C5-N6-C7-O8 -50°; N6-C7-C9-C10 -170°; C7-C9-C10-C11 70° | 4.3
- 5: C1-C2-C4-C5 179°; C2-C4-C5-N6 -123°; C5-N6-C7-O8 55°; N6-C7-C9-C10 -176°; C7-C9-C10-C11 172° | 5.3

CC(=O)C/C=N/C(=O)CCC(C)=O:

- 1: C1-C2-C4-C5 41°; C2-C4-C5-N6 110°; C5-N6-C7-O8 -63°; N6-C7-C9-C10 -143°; C7-C9-C10-C11 62° | 0.0
- 2: C1-C2-C4-C5 170°; C2-C4-C5-N6 -133°; C5-N6-C7-O8 -67°; N6-C7-C9-C10 -148°; C7-C9-C10-C11 61° | 2.2
- 3: C1-C2-C4-C5 76°; C2-C4-C5-N6 1°; C5-N6-C7-O8 -63°; N6-C7-C9-C10 -147°; C7-C9-C10-C11 62° | 2.3
- 4: C1-C2-C4-C5 -34°; C2-C4-C5-N6 -112°; C5-N6-C7-O8 -66°; N6-C7-C9-C10 -150°; C7-C9-C10-C11 60° | 3.0

CC(=O)C/C=N\C(=O)CCC(C)=O:

- 1: C1-C2-C4-C5 178°; C2-C4-C5-N6 95°; C5-N6-C7-O8 85°; N6-C7-C9-C10 171°; C7-C9-C10-C11 -62° | 0.0
- 2: C1-C2-C4-C5 -172°; C2-C4-C5-N6 118°; C5-N6-C7-O8 66°; N6-C7-C9-C10 34°; C7-C9-C10-C11 62° | 2.2
- 3: C1-C2-C4-C5 104°; C2-C4-C5-N6 -108°; C5-N6-C7-O8 80°; N6-C7-C9-C10 173°; C7-C9-C10-C11 -64° | 3.5

CC(=O)C/C=N\C(=O)CCCl:

- 1: C1-C2-C4-C5 177°; C2-C4-C5-N6 93°; C5-N6-C7-O8 83°; N6-C7-C9-C10 159°; C7-C9-C10-Cl11 -70° | 0.0
- 2: C1-C2-C4-C5 107°; C2-C4-C5-N6 -112°; C5-N6-C7-O8 69°; N6-C7-C9-C10 155°; C7-C9-C10-Cl11 -69° | 0.6
- 3: C1-C2-C4-C5 -109°; C2-C4-C5-N6 114°; C5-N6-C7-O8 -62°; N6-C7-C9-C10 -40°; C7-C9-C10-Cl11 -62° | 1.4
- 4: C1-C2-C4-C5 -161°; C2-C4-C5-N6 130°; C5-N6-C7-O8 64°; N6-C7-C9-C10 44°; C7-C9-C10-Cl11 63° | 1.5

CC(=O)C/C=N\C(=O)Cc1ccc(C)cc1:

- 1: C1-C2-C4-C5 171°; C2-C4-C5-N6 -134°; C5-N6-C7-O8 -76°; N6-C7-C9-C10 -79°; C7-C9-C10-C11 -86° | 0.0
- 2: C1-C2-C4-C5 -170°; C2-C4-C5-N6 134°; C5-N6-C7-O8 76°; N6-C7-C9-C10 81°; C7-C9-C10-C11 85° | 0.1
- 3: C1-C2-C4-C5 14°; C2-C4-C5-N6 113°; C5-N6-C7-O8 70°; N6-C7-C9-C10 61°; C7-C9-C10-C11 68° | 9.4

CC(=O)C/C=N/C(=O)Cc1ccccc1:

- 1: C1-C2-C4-C5 57°; C2-C4-C5-N6 -108°; C5-N6-C7-O8 55°; N6-C7-C9-C10 58°; C7-C9-C10-C11 63° | 0.0
- 2: C1-C2-C4-C5 51°; C2-C4-C5-N6 111°; C5-N6-C7-O8 -72°; N6-C7-C9-C10 -62°; C7-C9-C10-C11 -80° | 0.8
- 3: C1-C2-C4-C5 -179°; C2-C4-C5-N6 -117°; C5-N6-C7-O8 85°; N6-C7-C9-C10 86°; C7-C9-C10-C11 80° | 1.8
- 4: C1-C2-C4-C5 83°; C2-C4-C5-N6 -6°; C5-N6-C7-O8 70°; N6-C7-C9-C10 64°; C7-C9-C10-C11 92° | 2.6
- 5: C1-C2-C4-C5 -51°; C2-C4-C5-N6 112°; C5-N6-C7-O8 81°; N6-C7-C9-C10 73°; C7-C9-C10-C11 73° | 4.3